Calculated effects of one substituent (isolated molecules, 298.15 K, ±1.9 kJ/mol)

Bond dissociation enthalpy:

substituent: molecule | product | bond dissociation enthalpy (kJ/mol)
acetoxy: CC(=O)OCC(=O)COC(C)=O | [CH2]OC(C)=O + CC(=O)OC[C]=O | 345.3
nitroamino: CC(=O)OCC(=O)CN[N+](=O)[O-] | [CH2]OC(C)=O + O=[C]CN[N+](=O)[O-] | 351.7
trifluoromethyl: CC(=O)OCC(=O)CC(F)(F)F | [CH2]OC(C)=O + O=[C]CC(F)(F)F | 345.3
carbamoyl: CC(=O)OCC(=O)CC(N)=O | [CH2]OC(C)=O + NC(=O)C[C]=O | 350.9
dimethylamino: CC(=O)OCC(=O)CN(C)C | [CH2]OC(C)=O + CN(C)C[C]=O | 341.4
acetamido: CC(=O)NCC(=O)COC(C)=O | CC(=O)NC[C]=O + [CH2]OC(C)=O | 351.3
amino: CC(=O)OCC(=O)CN | [CH2]OC(C)=O + NC[C]=O | 340.2
carboxy: CC(=O)OCC(=O)CC(=O)O | [CH2]OC(C)=O + O=[C]CC(=O)O | 350.3
ethyl: CCCC(=O)COC(C)=O | CCC[C]=O + [CH2]OC(C)=O | 343.1
vinyl: C=CCC(=O)COC(C)=O | C=CC[C]=O + [CH2]OC(C)=O | 341.5
methylthio: CSCC(=O)COC(C)=O | CSC[C]=O + [CH2]OC(C)=O | 345.3
isopropyl: CC(=O)OCC(=O)CC(C)C | [CH2]OC(C)=O + CC(C)C[C]=O | 343.2

substituent: molecule | product | bond dissociation enthalpy (kJ/mol)
acetyl: COC(O)CC(C)=O | CO[CH]CC(C)=O + [OH] | 421.5
fluoro: COC(O)CF | CO[CH]CF + [OH] | 407.0
propargyl: C#CCCC(O)OC | C#CCC[CH]OC + [OH] | 416.6
acetamido: COC(O)CNC(C)=O | CO[CH]CNC(C)=O + [OH] | 425.9
cyano: COC(O)CC#N | CO[CH]CC#N + [OH] | 416.9
dimethylphosphino: COC(O)CP(C)C | CO[CH]CP(C)C + [OH] | 416.1
mercapto: COC(O)CS | CO[CH]CS + [OH] | 416.3
4-pyridyl: COC(O)Cc1ccncc1 | CO[CH]Cc1ccncc1 + [OH] | 416.8
formyl: COC(O)CC=O | CO[CH]CC=O + [OH] | 416.6
cyclobutyl: COC(O)CC1CCC1 | CO[CH]CC1CCC1 + [OH] | 415.6
2-oxopropyl: COC(O)CCC(C)=O | CO[CH]CCC(C)=O + [OH] | 423.9
fluoromethyl: COC(O)CCF | CO[CH]CCF + [OH] | 417.7

Proton affinity:

substituent: molecule | product | proton affinity (kJ/mol)
chloro: Nc1cc(Cl)n[nH]1 | Nc1cc(Cl)[nH+][nH]1 | 911.8
fluoromethyl: Nc1cc(CF)n[nH]1 | Nc1cc(CF)[nH+][nH]1 | 930.3
trifluoromethyl: Nc1cc(C(F)(F)F)n[nH]1 | Nc1cc(C(F)(F)F)[nH+][nH]1 | 888.8
dimethylamino: CN(C)c1cc(N)[nH]n1 | CN(C)c1cc(N)[nH][nH+]1 | 990.1
4-nitrophenyl: Nc1cc(-c2ccc([N+](=O)[O-])cc2)n[nH]1 | Nc1cc(-c2ccc([N+](=O)[O-])cc2)[nH+][nH]1 | 914.0
isopropyl: CC(C)c1cc(N)[nH]n1 | CC(C)c1cc(N)[nH][nH+]1 | 957.3
methoxycarbonyl: COC(=O)c1cc(N)[nH]n1 | COC(=O)c1cc(N)[nH][nH+]1 | 930.6
ethyl: CCc1cc(N)[nH]n1 | CCc1cc(N)[nH][nH+]1 | 955.7
aminomethyl: NCc1cc(N)[nH]n1 | NCc1cc(N)[nH][nH+]1 | 971.7
benzyl: Nc1cc(Cc2ccccc2)n[nH]1 | Nc1cc(Cc2ccccc2)[nH+][nH]1 | 966.0
acetyl: CC(=O)c1cc(N)[nH]n1 | CC(=O)c1cc(N)[nH][nH+]1 | 919.0
tert-butyl: CC(C)(C)c1cc(N)[nH]n1 | CC(C)(C)c1cc(N)[nH][nH+]1 | 962.3